# Bond dissociation enthalpy by substituent (computed, gas phase, 298.15 K, machine-learned potential, ±0.6 kcal/mol)

substituent: molecule; product; bond dissociation enthalpy (kcal/mol)
bromo: CC(=O)OCNC(=O)c1cccc(Br)c1; CC(=O)OCNC(=O)c1[c]ccc(Br)c1 + [H]; 111.7
formyl: CC(=O)OCNC(=O)c1cccc(C=O)c1; CC(=O)OCNC(=O)c1[c]ccc(C=O)c1 + [H]; 111.3
mercapto: CC(=O)OCNC(=O)c1cccc(S)c1; CC(=O)OCNC(=O)c1[c]ccc(S)c1 + [H]; 111.8
trifluoromethyl: CC(=O)OCNC(=O)c1cccc(C(F)(F)F)c1; CC(=O)OCNC(=O)c1[c]ccc(C(F)(F)F)c1 + [H]; 111.6
dimethylamino: CC(=O)OCNC(=O)c1cccc(N(C)C)c1; CC(=O)OCNC(=O)c1[c]ccc(N(C)C)c1 + [H]; 112.2

ethyl: CCc1ccc2cc(-c3ccccc3)oc2c1; CCc1[c]c2oc(-c3ccccc3)cc2cc1 + [H]; 114.9
isopropyl: CC(C)c1ccc2cc(-c3ccccc3)oc2c1; CC(C)c1[c]c2oc(-c3ccccc3)cc2cc1 + [H]; 114.4
methylthio: CSc1ccc2cc(-c3ccccc3)oc2c1; CSc1[c]c2oc(-c3ccccc3)cc2cc1 + [H]; 114.6
acetyl: CC(=O)c1ccc2cc(-c3ccccc3)oc2c1; CC(=O)c1[c]c2oc(-c3ccccc3)cc2cc1 + [H]; 114.1
hydroxy: Oc1ccc2cc(-c3ccccc3)oc2c1; Oc1[c]c2oc(-c3ccccc3)cc2cc1 + [H]; 115.9

bromo: O=C1CCCCC1Br; O=C1[CH]CCCC1Br + [H]; 92.0
mercapto: O=C1CCCCC1S; O=C1[CH]CCCC1S + [H]; 91.7
nitro: O=C1CCCCC1[N+](=O)[O-]; O=C1[CH]CCCC1[N+](=O)[O-] + [H]; 91.3
trifluoromethyl: O=C1CCCCC1C(F)(F)F; O=C1[CH]CCCC1C(F)(F)F + [H]; 91.9
cyano: N#CC1CCCCC1=O; N#CC1CCC[CH]C1=O + [H]; 92.0